Calculated geometry (gas phase, Å, at the energy minimum):

25
C11H7ClF3NOS
Cl 1.3944 -3.1198 0.8925
S -1.1430 -1.8341 2.3811
C -0.8761 0.1486 0.4770
F -2.2470 1.8925 -1.4158
C 0.6886 -1.6597 0.3136
C -2.8343 1.3508 1.7678
H -0.3202 -1.7765 4.5846
F -0.3887 2.5353 -2.2589
C -1.9442 0.7920 1.1777
H 0.0723 -0.2619 3.7461
C -0.9504 2.0370 -1.1450
H -3.6232 1.8376 2.2859
H 1.7456 -1.2608 -3.3341
H 1.2577 1.5738 -2.7267
F -0.8303 2.9878 -0.2160
C 0.0425 -1.3445 3.6547
C 1.2562 -1.0784 -0.8028
C 0.7383 0.1031 -1.3413
H 1.0303 -1.7415 3.4352
O 2.3407 0.2780 -4.5117
C 1.8462 -0.1832 -3.5123
H 2.1288 -1.5352 -1.2421
C -0.3917 -1.0731 0.9797
N 1.3368 0.5972 -2.5034
C -0.3294 0.7351 -0.6856
SMILES: C#Cc1c(SC)c(Cl)cc(NC=O)c1C(F)(F)F